# Geometry (calculated, isolated molecules, Å, at the energy minimum)

44
C14H21N3O5S
H 2.84 0.69 -1.45
C 1.28 1.79 0.45
H 0.59 1.92 1.28
C -0.47 0.53 -2.12
N -2.81 -0.82 1.15
H 2.38 -2.95 2.28
N 1.71 0.40 0.34
C -1.76 0.93 -1.75
H 3.28 -0.73 -0.51
O -0.94 -1.93 -1.43
O 1.32 -1.33 -2.26
C -1.63 -1.29 1.13
C -0.01 -0.95 3.43
C -1.45 2.95 -3.03
C 0.73 -0.66 0.26
C 1.35 -2.00 0.67
H 1.30 0.95 -3.24
N 0.61 -2.17 3.05
H -2.37 0.29 -1.13
C -0.50 -0.28 1.12
H 2.21 -2.21 0.04
H 3.71 0.88 0.08
C 1.75 -2.08 2.14
C 2.94 0.30 -0.43
C -0.18 2.52 -3.41
H 0.85 2.20 -0.47
H -0.05 -2.86 2.73
C 0.32 1.30 -2.95
H 2.17 2.37 0.69
H 2.33 -1.20 2.41
H 0.56 -0.46 4.21
H -0.93 0.63 0.72
S 0.15 -1.00 -1.49
H -3.89 1.99 -1.27
O -3.75 -1.85 1.23
H -4.58 -1.38 1.24
C -2.23 2.15 -2.20
H -1.85 3.89 -3.38
O -3.47 2.62 -1.87
O -0.08 0.07 2.43
H 0.41 3.13 -4.07
H -1.46 -2.36 1.14
H 0.63 -2.80 0.45
H -1.01 -1.18 3.80
SMILES: CN(C)[C@@]1(S(=O)(=O)c2cccc(O)c2)CCNCO[C@@H]1/C=N/O

44
C14H21N3O5S
O -1.95 -0.44 2.12
C -2.56 3.07 -0.25
H 1.14 0.34 -4.17
H 0.66 0.58 -0.88
H 0.27 1.26 1.39
O 1.16 0.20 -3.22
C 0.83 -3.20 0.30
H -3.07 1.64 -3.27
H -0.49 -2.06 -1.69
C -2.81 1.72 -2.22
H 1.42 -2.93 -0.57
N 2.62 1.26 0.33
C 2.28 0.62 1.60
H 2.52 1.32 2.40
C 0.78 0.34 1.66
O -2.67 4.30 0.32
H -3.18 3.85 -2.13
C 3.08 0.33 -0.68
H 2.85 -0.30 1.76
C 0.31 -0.78 0.73
H 4.05 -0.12 -0.46
C 0.17 -1.23 -1.85
C -2.08 0.72 -0.18
O -2.06 -1.87 0.09
H -1.95 2.01 1.53
N 0.73 -2.07 1.22
C -2.41 0.59 -1.52
H 3.12 0.85 -1.64
H -2.38 -0.38 -2.00
H 0.86 -3.28 2.89
H 1.36 -3.99 0.83
C 0.82 -0.48 -0.71
H 0.12 -1.71 3.22
H -0.81 -2.96 2.40
C -2.16 1.95 0.47
O 2.21 -0.78 -0.75
C 0.19 -2.52 2.50
H 3.29 2.01 0.44
H -0.14 -3.59 -0.00
H -2.45 4.25 1.25
N 0.32 -0.91 -3.08
S -1.57 -0.69 0.75
H 0.49 0.10 2.68
C -2.87 2.96 -1.60
SMILES: CN(C)[C@@]1(S(=O)(=O)c2cccc(O)c2)CCNCO[C@H]1/C=N\O

29
C6H15BN2O4S
H 0.56 2.27 -0.75
H -0.05 -2.43 1.74
H -0.62 -1.60 -2.06
C -0.17 -1.60 -1.07
N -0.86 0.79 -1.18
H -2.51 -0.42 -1.65
H -2.92 0.98 -0.65
H 4.03 0.75 0.81
C -0.51 2.17 -0.90
O -0.90 0.98 1.91
H -0.54 -2.44 -0.49
C 1.36 -1.41 -1.03
H -0.78 2.76 -1.78
H 1.92 -2.18 -0.51
H -1.03 2.59 -0.03
O 1.83 1.53 1.41
N 1.17 -0.18 -0.25
C -0.27 -0.23 -0.37
O -2.38 -0.87 1.17
O 3.44 0.24 0.25
C -0.09 -1.47 2.25
S -1.06 -0.33 1.30
H 0.89 1.59 1.63
H -2.51 1.20 -2.36
C -2.27 0.63 -1.47
H 1.82 -1.24 -2.01
H 0.91 -1.06 2.41
H -0.62 -1.56 3.19
B 2.13 0.57 0.49
SMILES: CN(C)[C@@]1(S(C)(=O)=O)CCN1B(O)O

28
C6H14ClN3O2S2
H 3.07 0.66 -1.62
H 0.86 -0.39 1.74
H -1.23 -1.60 1.57
O 1.65 2.10 0.99
N -0.97 -2.37 -0.33
S 0.08 -0.44 -1.88
H -2.30 1.43 1.78
H -1.62 1.48 -1.72
S 1.47 1.54 -0.32
C -0.40 -1.94 0.95
H -0.73 -2.59 -2.35
N -1.10 0.83 0.21
C -1.24 1.27 1.59
C -0.22 -2.18 -1.49
H -0.89 0.52 2.29
N 2.84 0.69 -0.64
Cl 1.39 -3.15 -1.52
O 1.13 2.36 -1.44
C -1.72 1.81 -0.69
H -0.71 2.21 1.80
H 0.10 -2.77 1.45
H -2.78 1.86 -0.44
H 3.60 0.98 -0.04
C 0.63 -0.83 0.77
C 0.15 0.26 -0.19
H -1.28 2.80 -0.59
H 1.55 -1.24 0.38
H -1.33 -3.31 -0.28
SMILES: CN(C)[C@@]1(S(N)(=O)=O)CCN[C@H](Cl)S1